**Computed geometry (gas phase, Å, at the energy minimum)**

CSc1cnnc(CN[C@@H]2CC[C@H]3CCC[C@H]3CCO2)n1, C15H24N4OS

45
CSc1cnnc(CN[C@@H]2CC[C@H]3CCC[C@H]3CCO2)n1 C15H24N4OS
C -0.432 -3.206 4.739
S 0.285 -4.598 3.857
C 1.326 -3.761 2.743
C 2.077 -4.520 1.816
N 2.870 -3.948 0.941
N 2.959 -2.603 0.932
C 2.253 -1.926 1.823
C 2.363 -0.421 1.795
N 1.084 0.271 1.771
C 0.184 -0.138 0.700
C 0.827 0.039 -0.669
C -0.215 -0.106 -1.787
C -0.395 1.155 -2.621
C -1.608 1.074 -3.571
C -2.132 2.518 -3.728
C -1.113 3.386 -2.979
C -0.591 2.480 -1.858
C -1.569 2.422 -0.680
C -0.998 1.968 0.661
O -1.032 0.556 0.855
N 1.422 -2.448 2.750
H 0.346 -2.626 5.225
H -1.097 -3.640 5.481
H -0.993 -2.575 4.056
H 2.021 -5.600 1.791
H 2.966 -0.143 0.934
H 2.897 -0.100 2.690
H 0.603 0.100 2.646
H -0.124 -1.187 0.800
H 1.314 1.016 -0.708
H 1.616 -0.707 -0.777
H 0.054 -0.927 -2.453
H -1.176 -0.370 -1.341
H 0.506 1.291 -3.229
H -2.375 0.429 -3.138
H -1.328 0.632 -4.526
H -3.116 2.616 -3.268
H -2.236 2.816 -4.770
H -0.285 3.639 -3.645
H -1.535 4.319 -2.607
H 0.363 2.859 -1.483
H -1.947 3.437 -0.522
H -2.440 1.804 -0.913
H 0.017 2.344 0.806
H -1.616 2.379 1.459

Rotational constants (GHz): 0.615, 0.123, 0.117

CSc1cnncc1C(N)=O, C6H7N3OS

18
CSc1cnncc1C(N)=O C6H7N3OS
C -1.892 -1.511 0.246
S -1.089 -0.596 1.583
C -0.301 0.692 0.657
C -0.686 2.011 0.936
N -0.186 3.084 0.340
N 0.729 2.929 -0.619
C 1.126 1.704 -0.936
C 0.672 0.531 -0.319
C 1.304 -0.747 -0.807
N 1.470 -1.729 0.106
O 1.687 -0.834 -1.958
H -2.578 -0.861 -0.288
H -2.449 -2.313 0.725
H -1.160 -1.938 -0.434
H -1.445 2.203 1.683
H 1.861 1.632 -1.725
H 1.047 -1.672 1.017
H 1.889 -2.586 -0.206

Rotational constants (GHz): 1.200, 1.000, 0.608

CSc1cnncc1S(=O)(=O)N[C@@H]1CC[C@H]2CCCC[C@@H]2C1, C15H23N3O2S2

45
CSc1cnncc1S(=O)(=O)N[C@@H]1CC[C@H]2CCCC[C@@H]2C1 C15H23N3O2S2
C 4.228 3.654 0.904
S 4.187 1.857 0.781
C 3.650 1.621 -0.866
C 3.659 2.637 -1.835
N 3.254 2.484 -3.090
N 2.807 1.303 -3.510
C 2.775 0.293 -2.645
C 3.177 0.391 -1.316
S 3.016 -1.018 -0.252
O 4.226 -1.118 0.494
O 2.531 -2.080 -1.068
N 1.847 -0.627 0.793
C 0.469 -0.439 0.307
C -0.144 0.774 0.991
C -1.594 0.961 0.558
C -2.428 -0.291 0.801
C -3.877 -0.099 0.366
C -4.704 -1.359 0.597
C -4.082 -2.556 -0.112
C -2.634 -2.755 0.321
C -1.802 -1.497 0.097
C -0.360 -1.691 0.550
H 5.041 4.078 0.321
H 4.410 3.855 1.957
H 3.277 4.094 0.614
H 4.009 3.631 -1.600
H 2.406 -0.650 -3.025
H 2.173 0.039 1.482
H 0.501 -0.246 -0.771
H -0.101 0.623 2.075
H 0.447 1.665 0.761
H -2.033 1.812 1.084
H -1.624 1.202 -0.510
H -2.421 -0.505 1.880
H -4.313 0.749 0.900
H -3.893 0.155 -0.699
H -4.753 -1.563 1.671
H -5.730 -1.206 0.258
H -4.114 -2.389 -1.193
H -4.662 -3.459 0.086
H -2.184 -3.592 -0.217
H -2.604 -3.010 1.385
H -1.799 -1.280 -0.981
H 0.103 -2.533 0.033
H -0.340 -1.916 1.622

Rotational constants (GHz): 0.441, 0.128, 0.124

CSc1cnnnc1/C=C/C1CCC1, C10H13N3S

27
CSc1cnnnc1/C=C/C1CCC1 C10H13N3S
C -1.952 -2.089 -2.132
S -3.088 -0.705 -1.871
C -2.983 -0.567 -0.115
C -4.084 -0.849 0.678
N -4.060 -0.772 2.008
N -2.930 -0.421 2.609
N -1.856 -0.107 1.925
C -1.843 -0.151 0.576
C -0.610 0.258 -0.092
C 0.549 0.449 0.552
C 1.806 0.878 -0.102
C 3.088 0.038 0.141
C 3.893 1.354 0.179
C 2.573 2.086 0.499
H -1.907 -2.244 -3.207
H -0.959 -1.853 -1.760
H -2.333 -2.986 -1.652
H -5.024 -1.156 0.239
H -0.676 0.415 -1.162
H 0.579 0.281 1.624
H 1.653 1.027 -1.172
H 3.053 -0.431 1.124
H 3.344 -0.712 -0.605
H 4.261 1.619 -0.811
H 4.706 1.433 0.895
H 2.405 2.143 1.574
H 2.395 3.062 0.055

Rotational constants (GHz): 1.018, 0.311, 0.254